Computed conformers (gas phase, atoms numbered as in the SMILES, hydrogens last, ±0.4 kJ/mol):

O=C(Cl)C(=O)c1ccc(F)cc1:

conformer: shape | energy above the lowest (kJ/mol)
1: O1-C2-C4-O5 -124°; C2-C4-C6-C7 7° | 0.0
2: O1-C2-C4-O5 -180°; C2-C4-C6-C7 -180° | 4.2

O=C(F)C(=O)B(O)O:

1: O1-C2-C4-O5 -180°; C2-C4-B6-O7 180°; C4-B6-O7-H9 0°; C4-B6-O8-H10 0°; hydrogen bond O8-H···O1 2.09 Å | 0.0
2: O1-C2-C4-O5 -177°; C2-C4-B6-O7 179°; C4-B6-O7-H9 180°; C4-B6-O8-H10 0°; hydrogen bond O8-H···O1 2.00 Å | 4.5
3: O1-C2-C4-O5 65°; C2-C4-B6-O7 3°; C4-B6-O7-H9 179°; C4-B6-O8-H10 0° | 8.9

O=C(F)C(=O)Br:

1: O1-C2-C4-O5 -180° | 0.0
2: O1-C2-C4-O5 -47° | 3.8

O=C(O)C(=O)B(O)O:

1: O1-C2-O3-H9 -180°; O1-C2-C4-O5 180°; C2-C4-B6-O7 0°; C4-B6-O7-H10 0°; C4-B6-O8-H11 0°; hydrogen bond O3-H···O5 2.04 Å; hydrogen bond O7-H···O1 2.01 Å | 0.0
2: O1-C2-O3-H9 -180°; O1-C2-C4-O5 180°; C2-C4-B6-O7 1°; C4-B6-O7-H10 0°; C4-B6-O8-H11 180°; hydrogen bond O3-H···O5 2.01 Å; hydrogen bond O7-H···O1 1.93 Å | 1.2
3: O1-C2-O3-H9 0°; O1-C2-C4-O5 179°; C2-C4-B6-O7 1°; C4-B6-O7-H10 0°; C4-B6-O8-H11 0°; hydrogen bond O7-H···O1 2.00 Å | 9.7

O=C(O)C(=O)C(=O)[C@H]1CO1:

1: O1-C2-O3-H11 179°; O1-C2-C4-O5 -177°; C2-C4-C6-O7 84°; C4-C6-C8-C9 -49°; hydrogen bond O3-H···O5 2.11 Å | 0.0
2: O1-C2-O3-H11 -180°; O1-C2-C4-O5 -179°; C2-C4-C6-O7 -100°; C4-C6-C8-C9 -67°; hydrogen bond O3-H···O5 2.08 Å | 0.2
3: O1-C2-O3-H11 0°; O1-C2-C4-O5 -170°; C2-C4-C6-O7 81°; C4-C6-C8-C9 -46° | 4.5
4: O1-C2-O3-H11 -1°; O1-C2-C4-O5 -104°; C2-C4-C6-O7 15°; C4-C6-C8-C9 140° | 10.3

O=C(O)C(=O)C(=O)CCO:

1: O1-C2-O3-H11 179°; O1-C2-C4-O5 -177°; C2-C4-C6-O7 80°; C4-C6-C8-C9 58°; C6-C8-C9-O10 -65°; hydrogen bond O3-H···O5 2.07 Å | 0.0
2: O1-C2-O3-H11 -180°; O1-C2-C4-O5 -178°; C2-C4-C6-O7 -118°; C4-C6-C8-C9 42°; C6-C8-C9-O10 -60°; hydrogen bond O3-H···O5 2.06 Å | 3.2
3: O1-C2-O3-H11 -1°; O1-C2-C4-O5 -102°; C2-C4-C6-O7 15°; C4-C6-C8-C9 -180°; C6-C8-C9-O10 64°; hydrogen bond O10-H···O7 2.27 Å | 3.4
4: O1-C2-O3-H11 -176°; O1-C2-C4-O5 169°; C2-C4-C6-O7 -62°; C4-C6-C8-C9 174°; C6-C8-C9-O10 65°; hydrogen bond O3-H···O5 2.11 Å; hydrogen bond O10-H···O7 2.29 Å | 4.8